## Electron affinities of radicals (calculated, gas phase, 298.15 K, machine-learned potential, ±0.02 eV)

radical,anion,electron affinity (eV)
[NH]Nc1cnoc1,[NH-]Nc1cnoc1,0.712
N[N]c1cnoc1,N[N-]c1cnoc1,1.144
CN(C)C(=S)CC[NH],CN(C)C(=S)CC[NH-],1.292
CC(=O)[C](O)C(C)O,CC(=O)[C-](O)C(C)O,1.651
CC[CH]C(=O)CC(C)C,CC[CH-]C(=O)CC(C)C,1.791
CCCC(=O)[CH]C(C)C,CCCC(=O)[CH-]C(C)C,1.814
CC1=CC=C(F)[N]1,Cc1ccc(F)[n-]1,2.065
[CH2]C(=O)OC(C)Cl,[CH2-]C(=O)OC(C)Cl,2.224
C#CCC=C[S],C#CCC=C[S-],2.366
[CH2]C(=O)C(O)C(C)O,[CH2-]C(=O)C(O)C(C)O,2.556
CC(=O)C(O)C(C)[O],CC(=O)C(O)C(C)[O-],2.917
CC(=O)C([O])C(C)O,CC(=O)C([O-])C(C)O,2.922
NCCC(=O)[CH]C(=O)O,NCCC(=O)[CH-]C(=O)O,3.269
[C]#CCC=CS,[C-]#CCC=CS,3.281
[NH]C(=O)C=CC=N,N=CC=CC([NH-])=O,3.315
NCCC(=O)CC([O])=O,NCCC(=O)CC(=O)[O-],4.000